Calculated positions (Å) and forces (kJ/mol/Å, ±0.9), one bond to hydrogen stretched or pressed. Atoms in the order of the SMILES, hydrogens last

molecule                             bond     relaxed length (Å)  length (Å)  force on H, away from its neighbour (kJ/mol/Å)  energy above the relaxed shape (kJ/mol)
C=CCOC(=O)CC                         C8–H16   1.089               1.306       -384.3                                          51.3
N#CC/C=C\C(=O)OC[C@@H]1CO1           C11–H20  1.083               1.190       -260.7                                          15.5
CC(=O)/C=C\C(=O)Cc1ccc(C(F)(F)F)cc1  C17–H28  1.080               1.404       -467.8                                          101.9

**C=CCOC(=O)CC**

atom x y z Fx Fy Fz
C1 0.786 0.513 3.081 -0.5 -1.6 -3.3
C2 1.684 0.837 2.155 -1.5 0.5 1.0
C3 1.510 0.683 0.682 -0.5 -0.1 1.0
O4 0.221 0.127 0.411 -1.2 -1.0 -3.0
C5 -0.043 -0.074 -0.894 4.8 2.5 -0.9
O6 0.735 0.190 -1.774 -1.8 -0.8 -0.7
C7 -1.415 -0.660 -1.081 -20.5 -9.6 -1.5
C8 -1.748 -0.890 -2.545 -298.3 -128.6 -21.7
H9 1.000 0.660 4.129 0.1 0.5 1.2
H10 -0.172 0.096 2.811 1.0 0.7 0.7
H11 2.640 1.255 2.448 0.7 0.0 0.2
H12 1.599 1.645 0.176 0.3 -0.4 -0.3
H13 2.278 0.031 0.265 -0.1 0.2 -0.3
H14 -1.455 -1.589 -0.510 0.3 1.2 -0.2
H15 -2.128 0.015 -0.607 0.7 -0.7 -0.2
H16 -2.941 -1.409 -2.664 351.0 152.9 33.6
H17 -1.029 -1.564 -3.003 -16.4 -10.4 -2.7
H18 -1.721 0.045 -3.098 -18.4 -5.5 -3.0

**N#CC/C=C\C(=O)OC[C@@H]1CO1**

atom x y z Fx Fy Fz
N1 -3.931 -3.246 2.460 1.2 2.2 -1.8
C2 -3.431 -2.394 1.861 -2.0 -2.5 2.6
C3 -2.787 -1.304 1.126 0.4 -0.1 -2.7
C4 -1.890 -0.505 2.031 -3.9 -2.2 2.4
C5 -0.687 -0.012 1.725 4.5 2.8 2.9
C6 -0.013 -0.181 0.422 -0.9 -1.5 -2.5
O7 -0.494 -0.657 -0.581 0.3 0.6 1.4
O8 1.245 0.280 0.492 0.6 1.3 -0.7
C9 2.008 0.172 -0.722 -0.8 0.1 -0.5
C10 1.661 1.263 -1.683 5.6 -8.7 1.4
C11 2.688 1.794 -2.576 221.6 -84.6 23.0
O12 2.267 2.529 -1.427 7.1 -0.8 -8.9
H13 -2.238 -1.703 0.277 -0.9 1.2 1.1
H14 -3.572 -0.658 0.727 0.7 -0.4 0.2
H15 -2.276 -0.317 3.025 1.2 0.0 -1.3
H16 -0.134 0.545 2.467 -1.3 -0.8 -1.8
H17 3.044 0.268 -0.411 0.1 0.5 -0.1
H18 1.830 -0.804 -1.172 0.0 0.0 0.1
H19 0.624 1.314 -1.991 -1.0 0.2 -1.3
H20 3.794 1.358 -2.517 -242.3 95.0 -14.7
H21 2.394 2.217 -3.527 9.9 -2.1 1.2

**CC(=O)/C=C\C(=O)Cc1ccc(C(F)(F)F)cc1**

atom x y z Fx Fy Fz
C1 1.364 -2.804 -3.732 0.5 -1.3 0.1
C2 1.417 -1.823 -2.596 1.0 -0.8 -0.7
O3 0.511 -1.710 -1.793 -1.1 0.4 0.6
C4 2.641 -0.988 -2.492 -0.4 0.2 0.2
C5 2.825 -0.121 -1.491 0.8 -1.1 -1.0
C6 1.880 0.095 -0.343 -0.4 -1.5 5.8
O7 2.126 -0.403 0.730 -1.0 2.7 -4.9
C8 0.727 1.053 -0.580 1.1 -3.3 -3.8
C9 -0.290 1.030 0.521 -3.2 7.8 10.5
C10 -0.352 2.054 1.462 3.6 -0.2 -4.3
C11 -1.287 2.019 2.487 4.7 0.1 -4.1
C12 -2.168 0.949 2.576 -25.7 -29.7 4.7
C13 -3.209 0.943 3.654 -3.4 -7.7 0.8
F14 -3.669 -0.287 3.907 -0.4 7.4 7.1
F15 -2.738 1.438 4.806 0.7 0.5 0.4
F16 -4.271 1.693 3.322 -0.9 1.3 -0.7
C17 -2.114 -0.084 1.646 -251.0 -309.3 25.9
C18 -1.175 -0.043 0.624 -18.2 -27.2 -1.5
H19 2.212 -3.487 -3.666 -1.1 0.9 -0.3
H20 0.434 -3.363 -3.698 0.3 0.6 -0.2
H21 1.449 -2.277 -4.683 0.1 0.2 0.4
H22 3.406 -1.117 -3.247 0.1 0.5 0.1
H23 3.746 0.448 -1.438 0.3 0.5 0.2
H24 0.276 0.806 -1.541 0.7 0.4 1.1
H25 1.166 2.051 -0.681 -0.9 -0.3 0.5
H26 0.338 2.885 1.396 -1.3 -0.9 0.3
H27 -1.328 2.815 3.217 -1.4 -1.6 0.0
H28 -3.000 -1.168 1.750 294.7 361.6 -35.1
H29 -1.116 -0.850 -0.092 1.5 0.1 -2.1